A distorted molecule, computed positions (Å), relaxed positions (Å), forces (meV/Å, ±9) and work on the way back, half of force times distance (meV). Atoms in the order of the SMILES, hydrogens last

## C=CC/C(=C\OC(F)(F)F)C1CC1

atom x y z x0 y0 z0 Fx Fy Fz work
C1 -2.769 -2.118 0.353 -2.744 -2.078 0.341 -2619 1200 1157 -16
C2 -1.729 -1.797 -0.352 -1.673 -1.743 -0.376 3914 1212 -1124 156
C3 -1.181 -0.353 -0.630 -1.266 -0.328 -0.676 -8978 -1024 -608 383
C4 -0.051 0.066 -0.031 0.044 0.013 -0.014 6622 -748 0 334
C5 1.173 0.003 -0.671 1.179 0.151 -0.692 1390 2568 510 189
O6 1.335 -0.093 -2.083 1.196 -0.022 -2.075 -6583 -3136 5133 367
C7 2.251 0.453 -2.671 2.261 0.500 -2.706 5978 243 -2478 79
F8 3.488 -0.035 -2.362 3.410 -0.053 -2.308 442 -1083 550 7
F9 2.450 1.699 -2.556 2.376 1.815 -2.503 -610 4343 1271 308
F10 2.081 0.234 -3.919 2.119 0.284 -3.999 -340 -813 -3519 114
C11 0.024 0.095 1.390 0.031 0.155 1.463 -713 1544 5422 242
C12 0.958 1.111 2.085 0.993 1.051 2.184 1163 -2298 3342 255
C13 -0.459 1.459 2.159 -0.454 1.445 2.070 -708 1192 -3385 141
H14 -3.103 -3.087 0.631 -2.991 -3.111 0.534 177 -900 -213 31
H15 -3.500 -1.335 0.689 -3.404 -1.321 0.746 1022 -535 -245 38
H16 -0.951 -2.456 -0.769 -1.024 -2.519 -0.768 -838 -534 479 48
H17 -1.217 -0.248 -1.661 -1.179 -0.189 -1.753 443 189 -2138 112
H18 -2.089 0.298 -0.296 -2.033 0.353 -0.304 1467 -621 -298 25
H19 2.141 0.431 -0.211 2.136 0.359 -0.239 -1762 -1208 -491 55
H20 -0.308 -0.785 2.065 -0.271 -0.741 1.991 809 1254 -1708 106
H21 1.680 1.650 1.493 1.703 1.616 1.599 -189 225 39 -4
H22 1.376 0.763 3.154 1.357 0.724 3.145 -607 651 -2721 5
H23 -0.725 2.261 1.401 -0.690 2.249 1.387 110 -1027 950 1
H24 -1.086 1.554 3.038 -1.072 1.391 2.952 409 -694 74 56

Sum of the work: 3032 meV. Energy above the relaxed shape: 2961 meV